Reaction enthalpies from bond strengths (calculated, gas phase, 298.15 K, bond dissociation enthalpies in kJ/mol, from a machine-learned potential, ±2 kJ/mol):

CC(C)CC=CCCl + N -> CC(C)CC=CC(N)Cl + [H][H]; broken C-H in CC(C)CC=CCCl 354, N-H in N 449; formed C-N in CC(C)CC=CC(N)Cl 317, H-H in [H][H] 435; ΔH 803 - 752 = 51 kJ/mol

COCN=CCN(C)C + Cl -> CCl + CN(C)CC=NCO; broken C-O in COCN=CCN(C)C 345, Cl-H in Cl 431; formed C-Cl in CCl 350, O-H in CN(C)CC=NCO 437; ΔH 776 - 787 = -11 kJ/mol

COOc1ccc(OC(C)=O)cc1 + Cl -> CCl + COOc1ccc(OC=O)cc1; broken C-C in COOc1ccc(OC(C)=O)cc1 390, Cl-H in Cl 431; formed C-Cl in CCl 350, C-H in COOc1ccc(OC=O)cc1 409; ΔH 821 - 759 = 62 kJ/mol